Torsional energies, calculated (isolated molecules, the rest relaxed at each angle, atoms numbered as in the SMILES, hydrogens last, machine-learned potential, ±0.1 kcal/mol):

**CS[C@@](C)(N)C#N**

C1-S2-C3-C4 angle (degrees): torsional energy (kcal/mol)
0: 5.3
30: 2.9
60: 0.5
90: 1.6
120: 3.5
150: 1.4
180: 0.0
210: 2.6
240: 5.5
270: 3.8
300: 2.6
330: 4.2

**O=C=CCC=O**

C2-C3-C4-C5 angle (degrees): torsional energy (kcal/mol)
0: 0.0
30: 0.8
60: 2.4
90: 2.3
120: 1.5
150: 1.4
180: 1.5
210: 1.4
240: 1.5
270: 2.3
300: 2.4
330: 0.8

**O=[N+]([O-])c1cccnc1**

O1-N2-C4-C5 angle (degrees): torsional energy (kcal/mol)
0: 0.0
30: 0.8
60: 3.4
90: 5.2
120: 3.4
150: 0.8
180: 0.0
210: 0.8
240: 3.4
270: 5.2
300: 3.4
330: 0.8

**C#C[C@@H]1C[C@@H]1/C=C/[C@H]1CO1**

C6-C7-C8-C9 angle (degrees): torsional energy (kcal/mol)
0: 3.3
30: 2.3
60: 2.5
90: 2.9
120: 1.2
150: 0.0
180: 1.1
210: 3.6
240: 3.4
270: 1.4
300: 1.1
330: 2.7

**O[SiH2]CCl**

O1-Si2-C3-Cl4 angle (degrees): torsional energy (kcal/mol)
0: 2.3
30: 1.0
60: 0.0
90: 1.5
120: 3.1
150: 2.0
180: 0.9
210: 2.0
240: 3.1
270: 1.5
300: 0.0
330: 1.0

**O=C=C/C=C/c1cccs1**

C4-C5-C6-C7 angle (degrees): torsional energy (kcal/mol)
0: 1.1
30: 1.3
60: 2.7
90: 4.1
120: 2.8
150: 0.8
180: 0.0
210: 0.8
240: 2.8
270: 4.1
300: 2.7
330: 1.3